**Computed bonds broken and formed (isolated molecules, 298.15 K, bond dissociation enthalpies in kcal/mol, machine-learned potential, ±0.5 kcal/mol)**

C#CC1C=C1C(F)(F)F + ClCl (chlorine) -> C#CC1(Cl)C=C1C(F)(F)F + Cl (hydrogen chloride); broken C-H in C#CC1C=C1C(F)(F)F 95.7, Cl-Cl in ClCl (chlorine) 57.8; formed C-Cl in C#CC1(Cl)C=C1C(F)(F)F 78.7, H-Cl in Cl (hydrogen chloride) 103.0; ΔH 153.5 - 181.7 = -28.2 kcal/mol

O=CCCC(=O)C(=O)O + C (methane) -> CC(=O)CCC=O + O=CO (formic acid); broken C-C in O=CCCC(=O)C(=O)O 82.0, C-H in C (methane) 104.7; formed C-C in CC(=O)CCC=O 86.1, C-H in O=CO (formic acid) 98.4; ΔH 186.7 - 184.5 = 2.2 kcal/mol

CCC(CF)=NC + [H][H] (hydrogen) -> CCC(C)=NC + F (hydrogen fluoride); broken C-F in CCC(CF)=NC 100.5, H-H in [H][H] (hydrogen) 104.1; formed C-H in CCC(C)=NC 92.3, F-H in F (hydrogen fluoride) 136.3; ΔH 204.6 - 228.6 = -24.0 kcal/mol

COc1nnc(NN)s1 + CCl (chloromethane) -> CNN + COc1nnc(Cl)s1; broken N-C in COc1nnc(NN)s1 86.7, C-Cl in CCl (chloromethane) 83.6; formed N-C in CNN 65.8, C-Cl in COc1nnc(Cl)s1 93.5; ΔH 170.3 - 159.3 = 11.0 kcal/mol